Computed reaction thermochemistry (gas phase, 298.15 K, ±0.8 kcal/mol):

reaction: ΔH (kcal/mol); ΔG (kcal/mol)
COCC(C(=O)NCC(C)=O)S(=O)(=O)CCl + Cl -> COCC(C(=O)NCC(C)=O)S(C)(=O)=O + ClCl: 20.1; 20.6
CN=C(C)CNC(=O)C(COC)S(C)(=O)=O + O -> COCC(C(=O)NCC(C)=O)S(C)(=O)=O + CN: 0.3; 0.4
COCC(C(=O)NCC(C)(O)O)S(C)(=O)=O -> COCC(C(=O)NCC(C)=O)S(C)(=O)=O + O: 7.1; -5.6
CC(=O)CNC=O + COCC(C)S(C)(=O)=O -> COCC(C(=O)NCC(C)=O)S(C)(=O)=O + C: -7.9; -3.7
CC(=O)CNC(=O)CS(C)(=O)=O + CCOC -> COCC(C(=O)NCC(C)=O)S(C)(=O)=O + C: -3.1; -0.3
COCC(C(=O)NCC(C)(O)C#N)S(C)(=O)=O -> COCC(C(=O)NCC(C)=O)S(C)(=O)=O + C#N: 10.5; -1.5
COCC(C(=O)NCC(C)O)S(C)(=O)=O -> COCC(C(=O)NCC(C)=O)S(C)(=O)=O + [H][H]: 13.9; 4.8
COCC(C(=O)NCC(C)(O)OC)S(C)(=O)=O -> COCC(C(=O)NCC(C)=O)S(C)(=O)=O + CO: 8.7; -4.9
CN(C)CN + COCC(C(=O)O)C(F)(F)F -> COCC(C(=O)NCN(C)C)C(F)(F)F + O: -8.2; -6.0
COCC(C(=O)NC(Cl)N(C)C)C(F)(F)F + Cl -> COCC(C(=O)NCN(C)C)C(F)(F)F + ClCl: 31.3; 30.9
COCC(C)C(=O)NCN(C)C + FC(F)F -> COCC(C(=O)NCN(C)C)C(F)(F)F + C: -4.3; -2.6
CCOC + CN(C)CNC(=O)CC(F)(F)F -> COCC(C(=O)NCN(C)C)C(F)(F)F + C: -2.4; -0.1
COC(Cl)C(C(=O)NCN(C)C)C(F)(F)F + Cl -> COCC(C(=O)NCN(C)C)C(F)(F)F + ClCl: 32.0; 30.7
COCC(C(=O)NCCl)C(Cl)c1ccccc1 + Cl -> COCC(Cc1ccccc1)C(=O)NCCl + ClCl: 28.3; 27.1
COCC(Cc1ccccc1)C(=O)NCO + Cl -> COCC(Cc1ccccc1)C(=O)NCCl + O: -1.2; -1.9
COCC(Cc1ccccc1[N+](=O)[O-])C(=O)NCCl + O -> COCC(Cc1ccccc1)C(=O)NCCl + O[N+](=O)[O-]: 27.4; 25.5
COCC(Cc1ccccc1)C(=O)NC(Cl)Cl + Cl -> COCC(Cc1ccccc1)C(=O)NCCl + ClCl: 26.3; 25.5
COCC(Cc1ccccc1Cl)C(=O)NCCl + Cl -> COCC(Cc1ccccc1)C(=O)NCCl + ClCl: 28.8; 27.8
COCC(Cc1ccccc1)C(=O)O + NCCl -> COCC(Cc1ccccc1)C(=O)NCCl + O: -4.3; -2.5
CC(Cc1ccccc1)C(=O)NCCl + COC -> COCC(Cc1ccccc1)C(=O)NCCl + C: -6.9; -4.6
CCOC + O=C(CCc1ccccc1)NCCl -> COCC(Cc1ccccc1)C(=O)NCCl + C: -5.8; -2.9
CC + COCNC(=O)CCN -> COCNC(=O)C(C)CN + C: -4.1; -3.0
CC(CN)C(=O)O + COCN -> COCNC(=O)C(C)CN + O: -5.1; -3.7
COCNC(=O)C(C)(Cl)CN + Cl -> COCNC(=O)C(C)CN + ClCl: 31.4; 30.6
COCNC(=O)C(C)C(N)Cl + Cl -> COCNC(=O)C(C)CN + ClCl: 35.6; 34.7
COCNC(=O)C(CCN)c1ccc(Cl)cc1 + Cl -> COCNC(=O)C(CCN)c1ccccc1 + ClCl: 25.8; 26.1
COCNC(=O)C(Cl)(CCN)c1ccccc1 + Cl -> COCNC(=O)C(CCN)c1ccccc1 + ClCl: 24.6; 24.6
COC(Cl)NC(=O)C(CCN)c1ccccc1 + Cl -> COCNC(=O)C(CCN)c1ccccc1 + ClCl: 29.8; 28.8
COCNC(=O)C(CCN)c1ccccc1[N+](=O)[O-] + O -> COCNC(=O)C(CCN)c1ccccc1 + O[N+](=O)[O-]: 26.2; 25.0
COCNC(=O)CCCN + Cc1ccccc1 -> COCNC(=O)C(CCN)c1ccccc1 + C: -4.9; -1.4
COCNC(=O)C(CCN)c1cccc(Cl)c1 + Cl -> COCNC(=O)C(CCN)c1ccccc1 + ClCl: 27.8; 27.6
CC(CCN)c1ccccc1 + COCNC=O -> COCNC(=O)C(CCN)c1ccccc1 + C: -12.0; -8.4
COCN + NCCC(C(=O)O)c1ccccc1 -> COCNC(=O)C(CCN)c1ccccc1 + O: -5.9; -3.4
COCNC(=O)C(CF)C(C)=NO + O -> COCNC(=O)C(CF)C(C)=O + NO: 12.3; 10.0
COCNC(=O)C(CF)C(C)(O)OC -> COCNC(=O)C(CF)C(C)=O + CO: 8.6; -5.2
CF + COCNC(=O)C(C)C(C)=O -> COCNC(=O)C(CF)C(C)=O + C: -6.4; -4.6
CC(C)=O + COCNC(=O)CCF -> COCNC(=O)C(CF)C(C)=O + C: -2.9; 0.0
COCNC(=O)C(Cl)(CF)C(C)=O + Cl -> COCNC(=O)C(CF)C(C)=O + ClCl: 27.2; 26.4
CC(=O)C(CF)C(=O)O + COCN -> COCNC(=O)C(CF)C(C)=O + O: -7.0; -4.9
COCNC(=O)C(CF)C(C)(O)C#N -> COCNC(=O)C(CF)C(C)=O + C#N: 9.9; -1.6
CS(=O)(=O)C(C(=O)NCCN)C(Cl)C1CC1 + Cl -> CS(=O)(=O)C(CC1CC1)C(=O)NCCN + ClCl: 24.0; 22.7
CC(C)CC(C(=O)NCCN)S(C)(=O)=O -> CS(=O)(=O)C(CC1CC1)C(=O)NCCN + [H][H]: 36.5; 28.1
CC(=O)NCCN + CS(=O)(=O)CCC1CC1 -> CS(=O)(=O)C(CC1CC1)C(=O)NCCN + C: -6.7; -2.3
CCCCC(C(=O)NCCN)S(C)(=O)=O -> CS(=O)(=O)C(CC1CC1)C(=O)NCCN + [H][H]: 33.1; 26.0
CS(=O)(=O)C(CC1CC1)C(=O)O + NCCN -> CS(=O)(=O)C(CC1CC1)C(=O)NCCN + O: -12.6; -10.5
CCC1CC1 + CS(=O)(=O)CC(=O)NCCN -> CS(=O)(=O)C(CC1CC1)C(=O)NCCN + C: -6.3; -3.6
NCCNC(=O)C(CC1CC1)S(=O)(=O)CCl + Cl -> CS(=O)(=O)C(CC1CC1)C(=O)NCCN + ClCl: 18.7; 18.3
CS(=O)(=O)C(CF)C(=O)NCC(=O)O + N -> CS(=O)(=O)C(CF)C(=O)NCC(N)=O + O: -2.3; -2.0
CS(=O)(=O)C(CF)C(=O)O + NCC(N)=O -> CS(=O)(=O)C(CF)C(=O)NCC(N)=O + O: -8.9; -7.3
CC(C(=O)NCC(N)=O)S(C)(=O)=O + CF -> CS(=O)(=O)C(CF)C(=O)NCC(N)=O + C: -0.7; 0.5
CS(=O)(=O)C(CF)C(=O)NC(Cl)C(N)=O + Cl -> CS(=O)(=O)C(CF)C(=O)NCC(N)=O + ClCl: 27.5; 26.5
NC(=O)CNC(=O)C(CF)S(=O)(=O)CCl + Cl -> CS(=O)(=O)C(CF)C(=O)NCC(N)=O + ClCl: 22.6; 21.4
CC(=O)NCC(N)=O + CS(=O)(=O)CCF -> CS(=O)(=O)C(CF)C(=O)NCC(N)=O + C: -1.1; 2.4